Conformers (computed, gas phase, atoms numbered as in the SMILES, hydrogens last, ±0.004 eV)

COc1c[nH]c2cc(CN)ccc12:

conformer: shape | relative energy (eV)
1: C1-O2-C3-C4 0°; C7-C8-C9-N10 -99°; C8-C9-N10-H22 -59° | 0.000
2: C1-O2-C3-C4 0°; C7-C8-C9-N10 -29°; C8-C9-N10-H22 175° | 0.002
3: C1-O2-C3-C4 -110°; C7-C8-C9-N10 -31°; C8-C9-N10-H22 176° | 0.085
4: C1-O2-C3-C4 -109°; C7-C8-C9-N10 -105°; C8-C9-N10-H22 -61° | 0.088
5: C1-O2-C3-C4 176°; C7-C8-C9-N10 102°; C8-C9-N10-H22 60° | 0.148

Nc1ccc([C@H]2N[C@@H]2c2cccs2)cc1:

1: H16-N1-C2-C3 156°; C4-C5-C6-N7 -35°; N7-C8-C9-C10 174° | 0.000
2: H16-N1-C2-C3 27°; C4-C5-C6-N7 -35°; N7-C8-C9-C10 -4° | 0.016
3: H16-N1-C2-C3 28°; C4-C5-C6-N7 171°; N7-C8-C9-C10 -77° | 0.030
4: H16-N1-C2-C3 -26°; C4-C5-C6-N7 -119°; N7-C8-C9-C10 -2° | 0.059

C=CCOC(=O)c1cccc(C#N)c1:

1: C1-C2-C3-O4 -116°; C2-C3-O4-C5 -80°; C3-O4-C5-O6 1°; O4-C5-C7-C8 179° | 0.000
2: C1-C2-C3-O4 -123°; C2-C3-O4-C5 -178°; C3-O4-C5-O6 0°; O4-C5-C7-C8 -180° | 0.004
3: C1-C2-C3-O4 0°; C2-C3-O4-C5 -180°; C3-O4-C5-O6 0°; O4-C5-C7-C8 180° | 0.012
4: C1-C2-C3-O4 122°; C2-C3-O4-C5 177°; C3-O4-C5-O6 0°; O4-C5-C7-C8 -1° | 0.013
5: C1-C2-C3-O4 0°; C2-C3-O4-C5 179°; C3-O4-C5-O6 0°; O4-C5-C7-C8 0° | 0.023